**Enthalpies of homolysis (calculated, isolated molecules, 298.15 K, ±2 kJ/mol)**

NC(=O)c1cocc1Cl

bond	radicals formed	enthalpy of homolysis (kJ/mol)
C-H	NC(=O)c1co[c]c1Cl + [H] (hydrogen atom)	509
C-H	NC(=O)c1[c]occ1Cl + [H] (hydrogen atom)	509
N-H	[NH]C(=O)c1cocc1Cl + [H] (hydrogen atom)	473
C-C	N[C]=O + Clc1[c]coc1	459
C-Cl	NC(=O)c1[c]coc1 + [Cl] (chlorine atom)	421
C-N	[NH2] (amino radical) + O=[C]c1cocc1Cl	419

NC(=O)c1cocc1N

bond	radicals formed	enthalpy of homolysis (kJ/mol)
C-H	NC(=O)c1co[c]c1N + [H] (hydrogen atom)	507
C-H	NC(=O)c1[c]occ1N + [H] (hydrogen atom)	495
C-C	N[C]=O + Nc1[c]coc1	465
N-H	[NH]C(=O)c1cocc1N + [H] (hydrogen atom)	463
C-N	NC(=O)c1[c]coc1 + [NH2] (amino radical)	458
C-N	[NH2] (amino radical) + Nc1cocc1[C]=O	413
N-H	[NH]c1cocc1C(N)=O + [H] (hydrogen atom)	359

NCc1ccoc1

bond	radicals formed	enthalpy of homolysis (kJ/mol)
C-H	NCc1[c]occ1 + [H] (hydrogen atom)	501
C-H	NCc1[c]coc1 + [H] (hydrogen atom)	501
C-H	NCc1c[c]oc1 + [H] (hydrogen atom)	500
C-C	[CH2]N + [c]1ccoc1	428
N-H	[NH]Cc1ccoc1 + [H] (hydrogen atom)	422
C-H	N[CH]c1ccoc1 + [H] (hydrogen atom)	349
C-N	[NH2] (amino radical) + [CH2]c1ccoc1	310